## Geometry of Cc1ccc([C@@H](Cl)CCS(C)(=O)=O)cc1, C11H15ClO2S (computed, isolated molecules, Å, at the energy minimum)

Rotational constants (GHz): 0.657, 0.311, 0.237

30
Cc1ccc([C@@H](Cl)CCS(C)(=O)=O)cc1 C11H15ClO2S
H 0.908 3.568 -1.151
H -1.141 -2.287 3.807
C 1.642 -1.005 -0.596
H 2.327 1.644 -0.571
H -2.102 -3.366 2.759
C 0.822 0.179 -1.025
O -0.782 -2.774 0.352
H -1.361 3.927 -3.083
H -2.694 3.292 -2.124
H 2.465 -0.151 1.183
H 1.161 -1.922 -0.921
C 0.513 2.564 -1.243
H 0.853 -0.889 2.796
C -1.274 1.080 -1.819
C -0.477 -0.012 -1.484
C -1.543 -2.434 2.809
S -0.213 -2.619 1.662
H 2.501 -1.909 1.160
H -0.092 -0.287 1.410
Cl 3.251 -0.995 -1.407
H -0.869 -1.017 -1.564
C -0.793 2.381 -1.705
H -2.282 0.914 -2.176
O 0.681 -3.619 2.169
H -2.171 -1.602 2.500
C 1.895 -1.039 0.910
H -1.514 4.383 -1.391
C -1.639 3.560 -2.094
C 0.615 -1.046 1.744
C 1.311 1.481 -0.907